**Calculated bond dissociation enthalpies (gas phase, 298.15 K, some bonds left out, machine-learned potential, ±0.4 kcal/mol)**

**FC(F)(F)OC1CS1**

bond  radicals formed          bond dissociation enthalpy (kcal/mol)
C-F   [F] + F[C](F)OC1CS1      127.7
C-O   [O]C(F)(F)F + [CH]1CS1   98.6
C-H   FC(F)(F)O[C]1CS1 + [H]   101.9
C-H   FC(F)(F)OC1[CH]S1 + [H]  99.6

**FC1CS1**

bond  radicals formed  bond dissociation enthalpy (kcal/mol)
C-F   [F] + [CH]1CS1   113.0
C-H   F[C]1CS1 + [H]   102.9
C-H   FC1[CH]S1 + [H]  99.9

**N#CC1CS1**

bond  radicals formed    bond dissociation enthalpy (kcal/mol)
C-C   [C]#N + [CH]1CS1   118.5
C-H   N#C[C]1CS1 + [H]   95.9
C-H   N#CC1[CH]S1 + [H]  101.7

**NC(=O)C1CS1**

bond  radicals formed       bond dissociation enthalpy (kcal/mol)
C-N   [NH2] + O=[C]C1CS1    100.7
C-C   N[C]=O + [CH]1CS1     90.1
N-H   [NH]C(=O)C1CS1 + [H]  112.4
C-H   NC(=O)[C]1CS1 + [H]   98.9
C-H   NC(=O)C1[CH]S1 + [H]  101.8